# Reaction energies, computed (isolated molecules, 298.15 K, from a machine-learned potential, ±0.6 kcal/mol)

reaction                                                         ΔH (kcal/mol)
CCCC(=O)NCCl + water (O) ⇌ CCCC(=O)O + NCCl                      1.6
CCCC(=O)NCCl + methane (C) ⇌ CC(=O)NCCl + propane (CCC)          4.3
CCCC(=O)NCCl + water (O) ⇌ CCCC(=O)NCO + hydrogen chloride (Cl)  1.0
CCCC(=O)NCCl + methane (C) ⇌ butane (CCCC) + O=CNCCl             10.6